# Heats of reaction (computed, gas phase, 298.15 K, machine-learned potential, ±0.03 eV)

reaction                                                                                          type                                ΔH (eV)  ΔG (eV)  log10 K
CS(=O)C(F)CC#N + water (O) ⇌ CS(=O)C(F)CC(N)=O                                                    addition of water to the C≡N bond   -0.920   -0.389   6.6
CS(=O)C(F)C[N+](=O)[O-] + chlorine (ClCl) ⇌ CS(=O)C(F)(Cl)C[N+](=O)[O-] + hydrogen chloride (Cl)  chlorination of a saturated carbon  -1.158   -1.096   18.5
CSC(F)CS(C)(=O)=O + chlorine (ClCl) ⇌ CS(=O)(=O)CC(F)SCCl + hydrogen chloride (Cl)                chlorination of a saturated carbon  -1.127   -1.083   18.3